Bond dissociation enthalpies, computed (isolated molecules, 298.15 K, some bonds left out, ±0.02 eV)

Cc1ccc(S(=O)(=O)Nc2nnccc2C)c(C)c1

bond: radicals formed; bond dissociation enthalpy (eV)
N-S: Cc1ccc([S](=O)=O)c(C)c1 + Cc1ccnnc1[NH]; 2.765
C-S: Cc1[c]ccc(C)c1 + Cc1ccnnc1N[S](=O)=O; 3.762
C-H: [CH2]c1ccc(S(=O)(=O)Nc2nnccc2C)c(C)c1 + [H]; 3.892
C-H: [CH2]c1cc(C)ccc1S(=O)(=O)Nc1nnccc1C + [H]; 3.927
C-H: [CH2]c1ccnnc1NS(=O)(=O)c1ccc(C)cc1C + [H]; 3.949
N-H: Cc1ccc(S(=O)(=O)[N]c2nnccc2C)c(C)c1 + [H]; 4.324
C-N: Cc1ccc(S([NH])(=O)=O)c(C)c1 + Cc1[c]nncc1; 4.473
C-C: Cc1ccc(S(=O)(=O)Nc2[c]ccnn2)c(C)c1 + [CH3]; 4.489
C-C: [CH3] + Cc1c[c]ccc1S(=O)(=O)Nc1nnccc1C; 4.513
C-C: Cc1c[c]c(S(=O)(=O)Nc2nnccc2C)cc1 + [CH3]; 4.544
C-H: Cc1ccc(S(=O)(=O)Nc2nn[c]cc2C)c(C)c1 + [H]; 4.757
C-H: Cc1ccc(S(=O)(=O)Nc2nnc[c]c2C)c(C)c1 + [H]; 4.856
C-H: Cc1[c]c(C)c(S(=O)(=O)Nc2nnccc2C)cc1 + [H]; 4.891
C-H: Cc1[c]cc(S(=O)(=O)Nc2nnccc2C)c(C)c1 + [H]; 4.916
C-H: Cc1c[c]c(S(=O)(=O)Nc2nnccc2C)c(C)c1 + [H]; 4.949

CC(C(=O)c1cnsc1)(c1c(C(=O)O)c[nH]c1F)[N+](=O)[O-]

C-C: C[C](c1c(C(=O)O)c[nH]c1F)[N+](=O)[O-] + O=[C]c1cnsc1; 3.010
C-C: [CH3] + O=C([C](c1c(C(=O)O)c[nH]c1F)[N+](=O)[O-])c1cnsc1; 3.408
N-H: CC(C(=O)c1cnsc1)(C1=C(F)[N]C=C1C(=O)O)[N+](=O)[O-] + [H]; 3.906
C-C: CC([C]=O)(c1c(C(=O)O)c[nH]c1F)[N+](=O)[O-] + [c]1cnsc1; 4.381
C-H: [CH2]C(C(=O)c1cnsc1)(c1c(C(=O)O)c[nH]c1F)[N+](=O)[O-] + [H]; 4.479
C-C: C[C](C(=O)c1cnsc1)[N+](=O)[O-] + O=C(O)c1[c]c(F)[nH]c1; 4.503
C-O: CC(C(=O)c1cnsc1)(c1c([C]=O)c[nH]c1F)[N+](=O)[O-] + [OH]; 4.731
O-H: CC(C(=O)c1cnsc1)(c1c(C([O])=O)c[nH]c1F)[N+](=O)[O-] + [H]; 4.807
C-H: CC(C(=O)c1[c]nsc1)(c1c(C(=O)O)c[nH]c1F)[N+](=O)[O-] + [H]; 4.847
C-C: CC(C(=O)c1cnsc1)(c1[c]c[nH]c1F)[N+](=O)[O-] + O=[C]O; 4.954
C-H: CC(C(=O)c1[c]snc1)(c1c(C(=O)O)c[nH]c1F)[N+](=O)[O-] + [H]; 5.018
C-H: CC(C(=O)c1cnsc1)(c1c(C(=O)O)[c][nH]c1F)[N+](=O)[O-] + [H]; 5.286
C-F: CC(C(=O)c1cnsc1)(c1[c][nH]cc1C(=O)O)[N+](=O)[O-] + [F]; 5.523

NCCCCC(F)(F)F

C-C: [CH2]N + [CH2]CCC(F)(F)F; 3.562
C-N: [NH2] + [CH2]CCCC(F)(F)F; 3.701
C-C: [CH2]CN + [CH2]CC(F)(F)F; 3.913
C-H: N[CH]CCCC(F)(F)F + [H]; 3.977
C-C: [CH2]CCN + [CH2]C(F)(F)F; 4.031
C-H: NC[CH]CCC(F)(F)F + [H]; 4.304
N-H: [NH]CCCCC(F)(F)F + [H]; 4.306
C-H: NCC[CH]CC(F)(F)F + [H]; 4.308
C-H: NCCC[CH]C(F)(F)F + [H]; 4.405
C-C: [CH2]CCCN + F[C](F)F; 4.420
C-F: NCCCC[C](F)F + [F]; 5.549

CC(C)CNS(=O)(=O)c1cccc(C(F)(F)F)c1

N-S: CC(C)C[NH] + O=[S](=O)c1cccc(C(F)(F)F)c1; 3.266
C-S: CC(C)CN[S](=O)=O + FC(F)(F)c1c[c]ccc1; 3.644
C-C: C[CH]C + [CH2]NS(=O)(=O)c1cccc(C(F)(F)F)c1; 3.662
C-C: [CH3] + C[CH]CNS(=O)(=O)c1cccc(C(F)(F)F)c1; 3.869
C-N: [CH2]C(C)C + [NH]S(=O)(=O)c1cccc(C(F)(F)F)c1; 3.947
C-H: CC(C)[CH]NS(=O)(=O)c1cccc(C(F)(F)F)c1 + [H]; 4.120
C-H: C[C](C)CNS(=O)(=O)c1cccc(C(F)(F)F)c1 + [H]; 4.220
C-H: [CH2]C(C)CNS(=O)(=O)c1cccc(C(F)(F)F)c1 + [H]; 4.408
N-H: CC(C)C[N]S(=O)(=O)c1cccc(C(F)(F)F)c1 + [H]; 4.490
C-C: CC(C)CNS(=O)(=O)c1c[c]ccc1 + F[C](F)F; 4.759
C-H: CC(C)CNS(=O)(=O)c1c[c]cc(C(F)(F)F)c1 + [H]; 4.932
C-H: CC(C)CNS(=O)(=O)c1cc[c]c(C(F)(F)F)c1 + [H]; 4.969
C-H: CC(C)CNS(=O)(=O)c1[c]ccc(C(F)(F)F)c1 + [H]; 4.977
C-H: CC(C)CNS(=O)(=O)c1[c]c(C(F)(F)F)ccc1 + [H]; 5.007
C-F: CC(C)CNS(=O)(=O)c1cccc([C](F)F)c1 + [F]; 5.147

C=CC1CCC(OC(C)=O)CC1Br

C-Br: C=CC1[CH]CC(OC(C)=O)CC1 + [Br]; 3.083
C-H: C=C[C]1CCC(OC(C)=O)CC1Br + [H]; 3.618
C-O: C=CC1CC[CH]CC1Br + CC([O])=O; 3.910
C-C: C=CC1CCC(O[C]=O)CC1Br + [CH3]; 4.080
C-C: [CH]=C + CC(=O)OC1CC[CH]C(Br)C1; 4.203
C-H: C=CC1CCC(OC(C)=O)C[C]1Br + [H]; 4.247
C-H: C=CC1CCC(OC(C)=O)[CH]C1Br + [H]; 4.265
C-H: [CH2]C(=O)OC1CCC(C=C)C(Br)C1 + [H]; 4.276
C-H: C=CC1[CH]CC(OC(C)=O)CC1Br + [H]; 4.317
C-H: C=CC1CC[C](OC(C)=O)CC1Br + [H]; 4.322
C-H: C=CC1C[CH]C(OC(C)=O)CC1Br + [H]; 4.358
C-O: C=CC1CCC([O])CC1Br + C[C]=O; 4.373
C-H: C=[C]C1CCC(OC(C)=O)CC1Br + [H]; 4.717
C-H: [CH]=CC1CCC(OC(C)=O)CC1Br + [H]; 4.812

CSC(=O)C[Si](C)(C)C

C-S: C[S] + C[Si](C)(C)C[C]=O; 3.257
C-S: [CH3] + C[Si](C)(C)CC(=O)[S]; 3.349
C-C: CS[C]=O + [CH2][Si](C)(C)C; 3.659
C-Si: [CH2]C(=O)SC + C[Si](C)C; 3.880
C-Si: CSC(=O)C[Si](C)C + [CH3]; 4.021
C-H: CSC(=O)[CH][Si](C)(C)C + [H]; 4.132
C-H: [CH2]SC(=O)C[Si](C)(C)C + [H]; 4.134
C-H: [CH2][Si](C)(C)CC(=O)SC + [H]; 4.394

CC(C)(C)CC(C)(C)C#N

C-C: [CH2]C(C)(C)C + C[C](C)C#N; 3.270
C-C: C[C](C#N)CC(C)(C)C + [CH3]; 3.277
C-C: [CH3] + C[C](C)CC(C)(C)C#N; 3.591
C-C: C[C](C)C + [CH2]C(C)(C)C#N; 3.642
C-H: CC(C)(C)[CH]C(C)(C)C#N + [H]; 4.285
C-H: [CH2]C(C)(C)CC(C)(C)C#N + [H]; 4.413
C-H: [CH2]C(C)(C#N)CC(C)(C)C + [H]; 4.436
C-C: C[C](C)CC(C)(C)C + [C]#N; 4.958

C=Cc1ncc(N(C)C)cn1

C-N: C=Cc1ncc([N]C)cn1 + [CH3]; 3.008
C-H: [CH2]N(C)c1cnc(C=C)nc1 + [H]; 3.926
C-N: C=Cc1nc[c]cn1 + C[N]C; 4.172
C-H: C=Cc1n[c]c(N(C)C)cn1 + [H]; 4.479
C-H: [CH]=Cc1ncc(N(C)C)cn1 + [H]; 4.870
C-C: [CH]=C + CN(C)c1cn[c]nc1; 5.019